## Torsional profiles of C[S@@](=O)[C@@H]1COC(=O)C1, calculated (gas phase, the rest relaxed at each angle, atoms numbered as in the SMILES, hydrogens last, from a machine-learned potential, ±0.1 kcal/mol)

C1-S2-C4-C5 angle (degrees)  relative energy (kcal/mol)
0                            5.8
60                           3.8
120                          6.1
180                          0.7
240                          3.6
300                          0.0